Computed geometry and vibrations (isolated molecules, Å, at the energy minimum)

**CC(=O)N[C@H](C=O)CC(N)=O, C6H10N2O3**

21
C6H10N2O3
H 0.9236 0.2209 -0.7887
C -1.2468 0.5374 1.3181
H 0.6028 -1.3355 3.1250
H -1.7912 -0.6770 -0.3118
C -0.6903 1.1177 -1.7412
O 2.1575 -0.9015 0.4486
H -1.5345 1.5566 1.0171
C 1.2592 -1.2519 1.2015
N 1.4203 -1.3447 2.5412
H 0.0508 2.8579 -2.6987
N -0.0772 0.3536 -0.8007
C 0.2205 1.7847 -2.7383
O -1.2458 0.1938 2.4767
H 0.0385 -2.2963 -0.1704
C -0.1112 -1.6168 0.6658
H 1.2720 1.5759 -2.5565
O -1.9037 1.2515 -1.7670
H -0.0498 1.4420 -3.7344
C -0.8559 -0.3805 0.1713
H 2.2759 -0.9768 2.9195
H -0.7147 -2.1109 1.4230

Vibrational wavenumbers, cm⁻¹: 35, 47, 62, 91, 104, 124, 156, 216, 240, 363, 368, 445, 467, 478, 542, 557, 571, 606, 671, 684, 776, 852, 862, 924, 983, 1017, 1043, 1063, 1086, 1125, 1167, 1244, 1258, 1322, 1336, 1366, 1404, 1411, 1425, 1482, 1483, 1495, 1551, 1638, 1736, 1748, 1769, 2988, 3043, 3060, 3087, 3146, 3146, 3150, 3566, 3582, 3713
Zero-point energy: 105.6 kcal/mol
Entropy at 298.15 K (vibrations below 60 cm^-1 counted as 60): 459.9 J/(mol K)
Rotational constants (GHz): 1.761, 0.738, 0.581

**CN(C)c1c[nH]c2cc(-c3ccccc3)ccc12, C16H16N2**

34
C16H16N2
C -3.8554 1.0210 3.3193
C 1.3500 -0.2553 0.3359
H 2.7340 -2.3274 -0.7757
H 0.8823 0.1848 2.3690
C -3.0403 0.6090 2.2719
H 2.9760 -0.1191 -4.2954
C -0.8259 0.5400 1.1077
C 0.4479 -0.4403 -3.1886
H 4.1155 -2.5351 -1.8591
C 3.1291 -1.1022 -3.8540
C -1.1805 1.7578 3.2648
C -1.9943 2.1692 4.3133
C 0.5136 0.1624 1.3529
C 3.0432 -2.3503 -1.8165
C -0.4754 0.0926 -1.2127
C 1.4259 -0.6500 -2.2496
C -1.6911 0.9728 2.2268
C -3.3356 1.8034 4.3448
H 2.3737 -0.5280 0.5517
H 4.1836 -1.3605 -3.9304
H -3.4454 -0.0214 1.4917
C 0.8561 -0.3065 -0.9742
H -1.5818 2.7832 5.1018
H -3.9688 2.1241 5.1598
H 2.5219 -3.1812 -2.3120
H -4.8942 0.7217 3.3396
H 2.5537 -1.8427 -4.4304
H -2.3362 0.8316 -0.3972
N -0.7013 0.0095 -2.5611
H -0.1442 2.0658 3.2368
H 0.4766 -0.5589 -4.2566
C -1.3241 0.5097 -0.1888
N 2.7505 -1.0737 -2.4566
H -1.5394 0.2943 -3.0286

Vibrational wavenumbers, cm⁻¹: 43, 54, 78, 86, 125, 160, 198, 224, 242, 254, 271, 296, 315, 360, 371, 403, 414, 435, 475, 506, 534, 580, 604, 624, 636, 660, 672, 710, 759, 763, 767, 782, 801, 832, 860, 874, 921, 934, 952, 966, 990, 1004, 1016, 1037, 1058, 1074, 1088, 1100, 1111, 1124, 1161, 1172, 1185, 1201, 1211, 1240, 1247, 1286, 1300, 1328, 1336, 1355, 1367, 1379, 1438, 1443, 1470, 1480, 1490, 1495, 1503, 1508, 1521, 1522, 1552, 1598, 1618, 1629, 1651, 1672, 2945, 2964, 3080, 3086, 3130, 3147, 3175, 3178, 3180, 3183, 3190, 3196, 3200, 3207, 3270, 3697
Zero-point energy: 177.7 kcal/mol
Entropy at 298.15 K (vibrations below 60 cm^-1 counted as 60): 513.5 J/(mol K)
Rotational constants (GHz): 1.429, 0.184, 0.170

**C=CC[C@H](Br)CCS, C6H11BrS**

19
C6H11BrS
H -1.6610 0.3977 -0.8807
H 0.8080 -1.3864 -1.4103
C -2.0624 -0.0727 1.1619
C -3.1058 0.7449 1.2766
C 2.5030 -0.1120 -1.1015
H 2.9743 -0.4591 -2.0195
S 3.3279 -1.0330 0.2271
H -1.7481 -0.6605 2.0181
H 0.6022 0.2589 -2.0127
H 2.9929 -0.2027 1.2214
C -1.2709 -0.2503 -0.0941
H -1.3739 -1.2844 -0.4414
C 1.0003 -0.3336 -1.1848
H -3.4347 1.3516 0.4433
C 0.2210 -0.0103 0.0735
H 0.6076 -0.5818 0.9147
Br 0.5350 1.8569 0.5933
H -3.6526 0.8337 2.2036
H 2.7372 0.9431 -0.9886

Vibrational wavenumbers, cm⁻¹: 43, 56, 70, 121, 171, 191, 271, 293, 322, 398, 409, 499, 548, 648, 695, 741, 884, 934, 939, 946, 975, 1013, 1048, 1075, 1118, 1129, 1172, 1230, 1241, 1295, 1302, 1327, 1343, 1366, 1403, 1458, 1467, 1472, 1480, 1699, 2699, 3009, 3023, 3069, 3078, 3081, 3108, 3137, 3143, 3151, 3241
Zero-point energy: 98.0 kcal/mol
Entropy at 298.15 K (vibrations below 60 cm^-1 counted as 60): 430.4 J/(mol K)
Rotational constants (GHz): 1.740, 0.644, 0.540